Calculated forces (eV/Å, ±0.009) and positions (Å), a distorted molecule. Atoms in the order of the SMILES, hydrogens last

CC(=O)CN(C(C)=O)C(=O)O

Energy above the relaxed shape: 0.259 eV

Forces:
C1 2.031 -0.298 2.551
C2 -0.598 0.907 -0.723
O3 -0.170 -0.217 0.665
C4 0.173 0.599 0.516
N5 0.497 -1.530 -1.254
C6 0.888 0.627 0.184
C7 -0.438 -0.434 -0.867
O8 -0.708 0.839 0.743
C9 0.028 -0.286 0.908
O10 -0.572 1.114 0.290
O11 0.413 -1.623 -1.473
H12 -0.608 -1.037 -1.457
H13 -0.414 0.726 -1.028
H14 -0.397 -0.045 -0.011
H15 -0.016 -0.242 -0.103
H16 0.016 -0.038 -0.323
H17 0.074 0.145 0.248
H18 0.059 0.102 0.264
H19 -0.381 -0.234 0.224
H20 0.123 0.925 0.646

Positions:
C1 2.076 -2.001 -0.068
C2 0.966 -1.142 0.370
O3 0.367 -1.245 1.405
C4 0.575 -0.042 -0.622
N5 -0.799 0.407 -0.467
C6 -1.176 1.376 0.396
C7 -0.077 2.104 1.181
O8 -2.352 1.662 0.508
C9 -1.731 -0.481 -1.147
O10 -1.309 -1.459 -1.726
O11 -3.002 -0.169 -0.959
H12 1.753 -2.650 -0.815
H13 2.424 -2.628 0.810
H14 2.943 -1.432 -0.433
H15 1.240 0.814 -0.454
H16 0.718 -0.396 -1.628
H17 0.468 1.351 1.741
H18 -0.588 2.812 1.813
H19 0.624 2.633 0.513
H20 -3.064 0.606 -0.389